# Calculated geometry (isolated molecules, Å, at the energy minimum)

21
C7H7F2N2OPS
H -0.8799 -1.8297 -1.9065
C 1.6349 2.7477 -2.0663
H 0.7416 -2.6640 1.5471
S 2.5117 2.4209 0.6675
C 1.9821 2.6176 -0.9163
C 0.3238 -2.8351 0.5577
P -1.3646 -2.1331 0.4901
H -2.6035 -1.6117 -1.5288
C -0.0764 1.4812 1.0117
N -1.1553 1.7968 0.3580
C -1.7135 -2.1984 -1.3108
F 0.3551 3.7354 1.3827
C -0.8856 -0.3776 0.5912
H 1.3264 2.8810 -3.0735
C 0.8891 2.5143 1.5032
N 0.1478 0.1415 1.1855
H 0.2481 -3.9093 0.3938
H 0.9825 -2.3949 -0.1885
H -1.9159 -3.2350 -1.5766
F 1.1649 2.3047 2.8063
O -1.7133 0.5475 0.0725

Structure: C#CSC(F)(F)c1noc(P(C)C)n1

23
C8H12OS2
C -2.7554 1.2441 2.5797
H -1.4223 -1.2326 2.5276
H 0.2261 1.1286 0.3638
H 1.5431 -1.5089 0.5443
H -3.3007 0.4674 3.1118
C 2.5281 -0.1488 -3.1083
S -0.9854 1.0936 2.8793
H -2.9636 1.1839 1.5149
C 1.3217 -0.7680 -0.2208
H 3.6543 1.8105 -3.3440
S 1.7160 -1.6172 -2.9681
H 2.2046 -0.1631 -0.4236
H 0.1988 0.7847 -2.0960
C -0.2371 -0.0304 -1.5205
H -3.0638 2.2171 2.9532
C 0.6809 -1.2676 -1.5300
H 0.2957 -0.8049 2.3502
C 0.0715 0.1225 -0.0250
H 0.1184 -2.1877 -1.3810
C 3.1248 0.8973 -3.2299
H -1.2807 -0.1737 -1.7873
O -0.9478 -0.5325 0.7113
C -0.7274 -0.5144 2.0985

Structure: C#CS[C@@H]1C[C@@H](OCSC)C1

32
C11H14FN2O2PS
H 0.6540 1.6798 1.4717
H 0.5976 -1.8646 2.2757
H 1.3451 3.3373 0.0466
H -1.8154 -1.3528 0.4676
C 0.9210 0.9273 -2.8396
C 0.2057 0.4409 -0.1280
H -3.1231 1.9164 -0.9637
H 1.7949 3.5668 -1.6324
C -0.8053 -1.7256 0.6450
N -1.5307 0.8114 2.4980
S 1.8191 -1.7955 -0.3261
C 1.4051 -3.3721 -0.7549
O -2.5513 0.1546 2.5941
N 0.5869 0.6883 1.2711
F 0.4509 0.2969 3.4734
H -0.8198 -2.8037 0.4948
H 0.9303 -5.5181 -1.3312
H 0.1035 3.2014 -1.2219
H -0.2505 -1.2387 -1.3813
C -1.1026 1.0096 -0.4706
H 1.0507 -0.1205 -3.1078
C 1.1482 -4.5148 -1.0600
C -0.1646 0.0632 2.2813
C 1.1434 2.9977 -0.9692
H 1.5063 1.5235 -3.5394
C -0.3710 -1.4100 2.0685
C -2.1719 1.4950 -0.7481
H -1.0928 -1.7747 2.7927
C 0.1272 -1.0781 -0.3727
H -0.1292 1.2071 -2.9262
P 1.5900 1.2268 -1.1599
O -1.4518 2.0253 2.5528

Structure: C#CS[C@H]1CC[C@](F)([N+](=O)[O-])N[C@@]1(C#C)P(C)C

16
C6H8OS
H -1.1733 -1.7180 -0.5609
C 0.9678 -0.5569 1.1748
H -0.0291 -2.4917 1.3789
O 0.4266 0.6766 0.7074
H 1.5419 -0.3411 2.0705
H -1.2954 1.1831 -0.2082
C 0.5669 1.6864 -2.2342
C 0.9719 2.7936 -2.5036
S 0.0169 0.1282 -1.9124
H 1.3374 3.7629 -2.7348
H -0.7036 -1.1897 2.3653
H 1.6267 -0.9833 0.4132
H -2.2172 -0.8794 0.5772
C -0.5943 0.3548 -0.1909
C -1.1857 -0.9968 0.2558
C -0.2575 -1.4288 1.4018

Structure: C#CS[C@H]1CCCO1

32
C11H13N3O4S
H 1.4757 1.0545 -0.3981
H -0.0471 -1.8178 -2.8322
H -0.4214 -3.2577 -1.0750
S 0.2918 1.1697 2.0792
N -2.1959 0.8614 -0.0661
H -0.8614 -1.2364 2.0858
C 0.9353 -0.3249 1.2318
C 0.9165 -0.9189 -1.0809
O -3.8490 1.9084 1.0675
C -1.0703 0.7596 -0.8265
H 1.6742 -0.7456 1.9123
H -1.6517 3.1586 -0.8251
C 2.7350 2.7018 2.2879
H 2.6976 -0.1907 -0.0778
H -2.5360 0.0177 0.3673
O -1.1163 -1.4876 0.0595
O 2.5398 -2.5402 -0.4696
C 1.6340 0.0128 -0.1401
C -2.9132 2.0205 0.3051
H 0.9331 -4.2950 -0.9278
C 1.7221 2.0470 2.1955
H -2.9215 4.0114 0.0517
N -2.4769 3.1651 -0.2467
H -0.0327 0.0186 -2.9081
N 0.5710 -3.3894 -1.1728
C 1.4007 -2.3510 -0.8496
C -0.5627 -0.6663 -0.9289
H 3.6227 3.2781 2.3727
C -0.2169 -1.3975 1.2230
O -0.5553 1.6881 -1.4284
C 0.0308 -0.8783 -2.3101
H 0.2482 -2.3760 1.3245

Structure: C#CS[C@H]1CO[C@]2(C(=O)NC(N)=O)C[C@@]2(C(N)=O)C1

32
C11H13N3O4S
H -0.2343 0.1995 -2.5897
C -0.2697 -0.4448 1.2480
O 0.8037 -0.7679 -0.9265
C 1.7499 0.2854 -0.6752
H 2.6638 -0.0539 -1.1537
H 1.6036 -1.4769 1.5069
C -0.8667 -1.6823 0.6544
H -0.2675 -2.5807 0.6615
C 4.1830 -0.9751 0.7964
O -2.5332 0.4307 -0.4405
H 1.2924 -0.2344 2.7224
C -0.3957 -0.5769 -0.2537
H 1.4130 1.2058 -1.1576
H -2.7128 0.8993 3.0856
S 3.7325 0.5795 1.2628
C -1.0647 0.6160 1.9648
C 1.1933 -0.4803 1.6668
H 4.8260 -3.0578 0.1557
H -3.6368 2.1887 -3.4296
N -3.0853 1.6574 -2.7845
C -1.4630 0.1842 -0.9760
H -2.5096 -0.7124 2.5319
N -2.1079 0.1870 2.7159
H -3.3925 1.4424 -1.8492
O -0.6941 1.7755 1.9412
H 1.6220 1.5299 1.1004
C -1.8758 1.2490 -3.2043
N -1.1229 0.5303 -2.2471
C 4.5202 -2.0853 0.4530
O -1.3977 1.4453 -4.2997
H -1.9393 -1.8096 0.6897
C 1.9660 0.5322 0.8295

Structure: C#CS[C@H]1CO[C@@]2(C(=O)NC(N)=O)C[C@@]2(C(N)=O)C1